## Bonds broken and formed (calculated, isolated molecules, 298.15 K, bond dissociation enthalpies in kJ/mol, from a machine-learned potential, ±1.9 kJ/mol)

CCOC(=O)C(N)O + [H][H] -> C + COC(=O)C(N)O; broken C-C in CCOC(=O)C(N)O 380.9, H-H in [H][H] 435.4; formed C-H in C 438.0, C-H in COC(=O)C(N)O 418.5; ΔH 816.3 - 856.5 = -40.2 kJ/mol